## Computed bonds broken and formed (isolated molecules, 298.15 K, bond dissociation enthalpies in kJ/mol, machine-learned potential, ±2 kJ/mol)

CP(C)c1ccc(CC#N)o1 + C (methane) → CP(C)C + N#CCc1ccco1 (2-cyanomethylfuran)
Broken: P-C in CP(C)c1ccc(CC#N)o1 399.8, C-H in C (methane) 438.0
Formed: P-C in CP(C)C 310.6, C-H in N#CCc1ccco1 (2-cyanomethylfuran) 496.9
ΔH = 837.8 - 807.5 = 30.3 kJ/mol

CS(=O)(=O)c1ccc(CC#N)o1 + Cl (hydrogen chloride) → CS(=O)(=O)c1cc(Cl)c(CC#N)o1 + [H][H] (hydrogen)
Broken: C-H in CS(=O)(=O)c1ccc(CC#N)o1 506.6, Cl-H in Cl (hydrogen chloride) 431.1
Formed: C-Cl in CS(=O)(=O)c1cc(Cl)c(CC#N)o1 421.9, H-H in [H][H] (hydrogen) 435.4
ΔH = 937.7 - 857.3 = 80.4 kJ/mol

CS(=O)(=O)c1ccc(CCO)o1 + CCl (chloromethane) → CCO (ethanol) + CS(=O)(=O)c1ccc(CCl)o1
Broken: C-C in CS(=O)(=O)c1ccc(CCO)o1 304.4, C-Cl in CCl (chloromethane) 349.7
Formed: C-C in CCO (ethanol) 363.9, C-Cl in CS(=O)(=O)c1ccc(CCl)o1 281.0
ΔH = 654.1 - 644.9 = 9.2 kJ/mol

CS(=O)(=O)c1ccc(N)o1 + [H][H] (hydrogen) → CS(=O)(=O)c1ccco1 (2-methylsulfonylfuran) + N (ammonia)
Broken: C-N in CS(=O)(=O)c1ccc(N)o1 474.7, H-H in [H][H] (hydrogen) 435.4
Formed: C-H in CS(=O)(=O)c1ccco1 (2-methylsulfonylfuran) 502.9, N-H in N (ammonia) 448.6
ΔH = 910.1 - 951.5 = -41.4 kJ/mol